## Computed reaction thermochemistry (isolated molecules, 298.15 K, ±0.6 kcal/mol)

reaction	heat of reaction (kcal/mol)	Gibbs energy of reaction (kcal/mol)
N#CC1CC(O)OC1=O = N#CC1C=COC1=O + water, O	19.4	8.0
N#CC1CC(O)OC1=O + chlorine, ClCl = N#CC1C(=O)OC(O)C1Cl + hydrogen chloride, Cl	-25.2	-24.5
CN(CF)C(=O)CBr + methane, C = bromomethane, CBr + CC(=O)N(C)CF	0.3	-1.0
CN(CF)C(=O)CBr + ammonia, N = CN(CF)C(=O)CN + hydrogen bromide, Br	2.0	2.3